Conformers, computed (gas phase, atoms numbered as in the SMILES, hydrogens last, ±0.1 kcal/mol):

CP(C)CCOc1ncns1:

conformer,shape,relative energy (kcal/mol)
1,C1-P2-C4-C5 179°; P2-C4-C5-O6 178°; C4-C5-O6-C7 81°; C5-O6-C7-N8 1°,0.00
2,C1-P2-C4-C5 -176°; P2-C4-C5-O6 -59°; C4-C5-O6-C7 -78°; C5-O6-C7-N8 -3°,0.01
3,C1-P2-C4-C5 -88°; P2-C4-C5-O6 65°; C4-C5-O6-C7 -179°; C5-O6-C7-N8 0°,0.30
4,C1-P2-C4-C5 178°; P2-C4-C5-O6 178°; C4-C5-O6-C7 179°; C5-O6-C7-N8 -1°,0.39
5,C1-P2-C4-C5 -178°; P2-C4-C5-O6 177°; C4-C5-O6-C7 79°; C5-O6-C7-N8 2°,0.42

CP(C)CCS(=O)(=O)[C@@H]1C[C@@H](CCO)c2cnoc21:

conformer,shape,relative energy (kcal/mol)
1,C1-P2-C4-C5 177°; P2-C4-C5-S6 176°; C4-C5-S6-O7 -54°; C5-S6-C9-C10 161°; C10-C11-C12-C13 -64°,0.00
2,C1-P2-C4-C5 -73°; P2-C4-C5-S6 173°; C4-C5-S6-O7 -54°; C5-S6-C9-C10 166°; C10-C11-C12-C13 -71°,0.36
3,C1-P2-C4-C5 176°; P2-C4-C5-S6 -180°; C4-C5-S6-O7 -65°; C5-S6-C9-C10 172°; C10-C11-C12-C13 178°,0.52
4,C1-P2-C4-C5 177°; P2-C4-C5-S6 178°; C4-C5-S6-O7 -30°; C5-S6-C9-C10 64°; C10-C11-C12-C13 -64°,0.80
5,C1-P2-C4-C5 74°; P2-C4-C5-S6 177°; C4-C5-S6-O7 -66°; C5-S6-C9-C10 170°; C10-C11-C12-C13 -66°,0.92

CP(C)CCS(=O)(=O)[C@@H]1C[C@H](CCO)c2cnoc21:

conformer,shape,relative energy (kcal/mol)
1,C1-P2-C4-C5 -73°; P2-C4-C5-S6 -80°; C4-C5-S6-O7 -170°; C5-S6-C9-C10 175°; C10-C11-C12-C13 -56°; hydrogen bond O14-H···O7 2.01 Å,0.00
2,C1-P2-C4-C5 50°; P2-C4-C5-S6 177°; C4-C5-S6-O7 -55°; C5-S6-C9-C10 166°; C10-C11-C12-C13 67°,1.42
3,C1-P2-C4-C5 72°; P2-C4-C5-S6 178°; C4-C5-S6-O7 -69°; C5-S6-C9-C10 175°; C10-C11-C12-C13 82°,2.93
4,C1-P2-C4-C5 -178°; P2-C4-C5-S6 172°; C4-C5-S6-O7 172°; C5-S6-C9-C10 167°; C10-C11-C12-C13 180°,3.40
5,C1-P2-C4-C5 74°; P2-C4-C5-S6 178°; C4-C5-S6-O7 67°; C5-S6-C9-C10 177°; C10-C11-C12-C13 -66°,3.57

CP(C)CCc1nnns1:

conformer,shape,relative energy (kcal/mol)
1,C1-P2-C4-C5 92°; P2-C4-C5-C6 -62°; C4-C5-C6-N7 -70°,0.00
2,C1-P2-C4-C5 73°; P2-C4-C5-C6 179°; C4-C5-C6-N7 83°,0.33
3,C1-P2-C4-C5 166°; P2-C4-C5-C6 54°; C4-C5-C6-N7 -119°,0.52
4,C1-P2-C4-C5 -79°; P2-C4-C5-C6 -71°; C4-C5-C6-N7 -83°,0.67
5,C1-P2-C4-C5 -77°; P2-C4-C5-C6 -178°; C4-C5-C6-N7 34°,0.69